**Bonds broken and formed (computed, isolated molecules, 298.15 K, bond dissociation enthalpies in kJ/mol, ±2 kJ/mol)**

CC(=O)NCC(=O)C=CCC=O + bromine, BrBr → O=CCC=CBr + CC(=O)NCC(=O)Br: ΔH -24.9 kJ/mol
  broken: C-C in CC(=O)NCC(=O)C=CCC=O 414.8, Br-Br in bromine, BrBr 192.5
  formed: C-Br in O=CCC=CBr 340.3, C-Br in CC(=O)NCC(=O)Br 291.9

CS(=O)(=O)c1ccncc1C(N)=O + hydrogen peroxide, OO → hydroxylamine, NO + CS(=O)(=O)c1ccncc1C(=O)O: ΔH -88.8 kJ/mol
  broken: N-C in CS(=O)(=O)c1ccncc1C(N)=O 426.2, O-O in hydrogen peroxide, OO 209.5
  formed: N-O in hydroxylamine, NO 265.9, C-O in CS(=O)(=O)c1ccncc1C(=O)O 458.6